Relaxed molecules: calculated positions (Å); atoms in the order of the SMILES, hydrogens last

**N#CC[C@@H]1COC(=O)[C@H]1C1CC1**

Bonds of each atom but hydrogen, with their lengths:
N1: C2 1.15
C2: N1 1.15, C3 1.47
C3: C2 1.47, C4 1.53, H13 1.08, H14 1.09
C4: C3 1.53, C5 1.52, C9 1.53, H15 1.10
C5: C4 1.52, O6 1.44, H16 1.10, H17 1.08
O6: C5 1.44, C7 1.36
C7: O6 1.36, O8 1.19, C9 1.52
O8: C7 1.19
C9: C4 1.53, C7 1.52, C10 1.50, H18 1.09
C10: C9 1.50, C11 1.50, C12 1.51, H19 1.08
C11: C10 1.50, C12 1.51, H20 1.08, H21 1.08
C12: C10 1.51, C11 1.51, H22 1.08, H23 1.07

Double bond: C7=O8
Triple bond: N1#C2

23
N#CC[C@@H]1COC(=O)[C@H]1C1CC1
N 2.63 -1.95 0.76
C 2.01 -1.08 1.19
C 1.18 0.02 1.70
C -0.27 -0.10 1.23
C -1.00 -1.34 1.72
O -2.10 -1.51 0.81
C -1.84 -0.87 -0.36
O -2.61 -0.87 -1.27
C -0.47 -0.21 -0.28
C -0.37 1.07 -1.05
C -0.08 1.01 -2.52
C 0.98 1.50 -1.57
H 1.23 0.02 2.78
H 1.60 0.96 1.35
H -0.80 0.79 1.59
H -0.36 -2.23 1.67
H -1.41 -1.25 2.72
H 0.24 -0.94 -0.68
H -1.04 1.85 -0.73
H 0.05 0.03 -2.96
H -0.56 1.73 -3.16
H 1.82 0.85 -1.38
H 1.21 2.55 -1.57

**C=C[C@@H](C[C@H](C=C)[N+](=O)[O-])c1ccccc1**

Bonds of each atom but hydrogen, with their lengths:
C1: C2 1.33, H17 1.08, H18 1.08
C2: C1 1.33, C3 1.50, H19 1.08
C3: C2 1.50, C4 1.54, C11 1.52, H20 1.10
C4: C3 1.54, C5 1.52, H21 1.09, H22 1.10
C5: C4 1.52, C6 1.50, N8 1.51, H23 1.09
C6: C5 1.50, C7 1.33, H24 1.07
C7: C6 1.33, H25 1.08, H26 1.08
N8: C5 1.51, O9 1.22, O10 1.22
O9: N8 1.22
O10: N8 1.22
C11: C3 1.52, C12 1.40, C16 1.39
C12: C11 1.40, C13 1.39, H27 1.08
C13: C12 1.39, C14 1.40, H28 1.08
C14: C13 1.40, C15 1.38, H29 1.08
C15: C14 1.38, C16 1.39, H30 1.08
C16: C11 1.39, C15 1.39, H31 1.08

Double bonds: C1=C2, C6=C7, N8=O9
Aromatic bonds: C11:C12, C11:C16, C12:C13, C13:C14, C14:C15, C15:C16

31
C=C[C@@H](C[C@H](C=C)[N+](=O)[O-])c1ccccc1
C -0.24 -0.26 3.45
C -0.67 0.57 2.50
C -0.13 0.70 1.11
C 1.08 -0.21 0.85
C 1.71 -0.01 -0.52
C 2.88 -0.92 -0.75
C 2.91 -1.80 -1.75
N 2.19 1.42 -0.62
O 1.75 2.10 -1.53
O 2.99 1.80 0.22
C -1.22 0.44 0.09
C -1.96 -0.75 0.14
C -2.94 -1.01 -0.81
C -3.20 -0.08 -1.82
C -2.48 1.10 -1.87
C -1.50 1.36 -0.92
H -0.71 -0.28 4.42
H 0.58 -0.95 3.29
H -1.50 1.23 2.72
H 0.19 1.74 0.98
H 0.78 -1.26 0.92
H 1.85 -0.04 1.61
H 0.97 -0.11 -1.31
H 3.69 -0.83 -0.05
H 3.75 -2.46 -1.88
H 2.10 -1.88 -2.46
H -1.77 -1.46 0.93
H -3.50 -1.93 -0.76
H -3.97 -0.29 -2.55
H -2.68 1.82 -2.65
H -0.93 2.28 -0.97

**O=N[C@@H](O)Cc1ccco1**

Bonds of each atom but hydrogen, with their lengths:
O1: N2 1.20
N2: O1 1.20, C3 1.49
C3: N2 1.49, O4 1.38, C5 1.53, H11 1.09
O4: C3 1.38, H12 0.97
C5: C3 1.53, C6 1.48, H13 1.09, H14 1.08
C6: C5 1.48, C7 1.35, O10 1.36
C7: C6 1.35, C8 1.44, H15 1.08
C8: C7 1.44, C9 1.35, H16 1.07
C9: C8 1.35, O10 1.36, H17 1.08
O10: C6 1.36, C9 1.36

Double bond: O1=N2
Aromatic bonds: C6:C7, C6:O10, C7:C8, C8:C9, C9:O10

17
O=N[C@@H](O)Cc1ccco1
O -1.73 -0.97 -3.35
N -1.38 0.03 -2.78
C -1.11 -0.20 -1.33
O -1.25 -1.52 -0.95
C 0.30 0.33 -1.06
C 0.61 0.35 0.39
C 1.45 -0.35 1.18
C 1.26 0.13 2.52
C 0.31 1.09 2.43
O -0.10 1.24 1.14
H -1.84 0.45 -0.84
H -1.63 -1.98 -1.72
H 0.38 1.33 -1.48
H 1.01 -0.32 -1.56
H 2.12 -1.13 0.85
H 1.76 -0.19 3.41
H -0.17 1.73 3.15

**C=CC[C@@H]1N[C@H]1C(=O)OC**

Bonds of each atom but hydrogen, with their lengths:
C1: C2 1.33, H11 1.08, H12 1.08
C2: C1 1.33, C3 1.50, H13 1.07
C3: C2 1.50, C4 1.51, H14 1.08, H15 1.09
C4: C3 1.51, N5 1.46, C6 1.49, H16 1.08
N5: C4 1.46, C6 1.48, H17 1.01
C6: C4 1.49, N5 1.48, C7 1.48, H18 1.07
C7: C6 1.48, O8 1.21, O9 1.34
O8: C7 1.21
O9: C7 1.34, C10 1.43
C10: O9 1.43, H19 1.09, H20 1.08, H21 1.09

Double bonds: C1=C2, C7=O8

21
C=CC[C@@H]1N[C@H]1C(=O)OC
C -3.99 0.42 0.65
C -3.03 0.47 -0.27
C -1.86 -0.47 -0.31
C -0.56 0.28 -0.15
N -0.04 0.92 -1.36
C 0.69 -0.23 -0.79
C 1.95 0.09 -0.08
O 2.24 1.18 0.35
O 2.74 -0.99 0.02
C 3.97 -0.76 0.71
H -4.00 -0.33 1.43
H -4.81 1.12 0.64
H -3.05 1.23 -1.03
H -1.83 -0.99 -1.26
H -1.95 -1.22 0.48
H -0.42 0.82 0.78
H 0.47 1.75 -1.09
H 0.66 -1.14 -1.36
H 4.55 0.02 0.21
H 4.50 -1.70 0.70
H 3.77 -0.45 1.74

**C=C[C@@H]1C[C@H]1/C=C/[C@@H]1CO1**

Bonds of each atom but hydrogen, with their lengths:
C1: C2 1.33, H11 1.08, H12 1.08
C2: C1 1.33, C3 1.49, H13 1.09
C3: C2 1.49, C4 1.49, C5 1.53, H14 1.08
C4: C3 1.49, C5 1.50, H15 1.08, H16 1.08
C5: C3 1.53, C4 1.50, C6 1.48, H17 1.09
C6: C5 1.48, C7 1.34, H18 1.09
C7: C6 1.34, C8 1.47, H19 1.08
C8: C7 1.47, C9 1.46, O10 1.44, H20 1.09
C9: C8 1.46, O10 1.43, H21 1.08, H22 1.09
O10: C8 1.44, C9 1.43

Double bonds: C1=C2, C6=C7

22
C=C[C@@H]1C[C@H]1/C=C/[C@@H]1CO1
C 2.57 2.99 1.04
C 1.97 2.42 0.00
C 0.80 1.50 0.08
C 0.38 0.86 1.36
C 1.03 0.01 0.31
C 0.27 -0.98 -0.48
C -0.96 -1.42 -0.20
C -1.68 -2.36 -1.07
C -3.14 -2.39 -1.12
O -2.42 -3.40 -0.41
H 2.22 2.84 2.05
H 3.44 3.62 0.90
H 2.35 2.61 -1.00
H 0.01 1.71 -0.63
H -0.68 0.75 1.53
H 0.96 1.07 2.25
H 2.07 -0.24 0.50
H 0.77 -1.35 -1.37
H -1.48 -1.10 0.69
H -1.14 -2.71 -1.95
H -3.64 -2.73 -2.01
H -3.70 -1.70 -0.49

**C[C@@H](O)[C@@H](O)[SiH3]**

Bonds of each atom but hydrogen, with their lengths:
C1: C2 1.52, H7 1.09, H8 1.09, H9 1.09
C2: C1 1.52, O3 1.43, C4 1.52, H10 1.09
O3: C2 1.43, H11 0.96
C4: C2 1.52, O5 1.42, Si6 1.88, H12 1.10
O5: C4 1.42, H13 0.97
Si6: C4 1.88, H14 1.47, H15 1.48, H16 1.48

16
C[C@@H](O)[C@@H](O)[SiH3]
C -0.92 1.32 0.00
C -0.33 0.21 0.85
O -1.36 -0.47 1.58
C 0.34 -0.89 0.04
O -0.60 -1.54 -0.81
Si 1.77 -0.33 -1.05
H -1.49 2.01 0.62
H -0.13 1.89 -0.49
H -1.57 0.90 -0.77
H 0.40 0.62 1.55
H -1.97 0.19 1.93
H 0.74 -1.61 0.77
H -1.35 -1.78 -0.25
H 2.47 -1.51 -1.59
H 1.27 0.51 -2.16
H 2.71 0.47 -0.23

**CN(C)CBB(O)O**

Bonds of each atom but hydrogen, with their lengths:
C1: N2 1.46, H9 1.09, H10 1.09, H11 1.09
N2: C1 1.46, C3 1.46, C4 1.47
C3: N2 1.46, H12 1.09, H13 1.10, H14 1.09
C4: N2 1.47, B5 1.56, H15 1.10, H16 1.11
B5: C4 1.56, B6 1.72, H17 1.19
B6: B5 1.72, O7 1.37, O8 1.37
O7: B6 1.37, H18 0.99
O8: B6 1.37, H19 0.97

19
CN(C)CBB(O)O
C 1.03 2.00 0.29
N 0.52 0.64 0.19
C 1.15 -0.19 1.21
C -0.94 0.60 0.38
B -1.67 -0.66 -0.17
B -0.86 -1.69 -1.29
O 0.37 -1.34 -1.77
O -1.43 -2.85 -1.73
H 0.81 2.45 1.26
H 2.11 2.00 0.14
H 0.58 2.61 -0.49
H 0.78 -1.21 1.13
H 0.94 0.18 2.22
H 2.23 -0.21 1.05
H -1.22 0.90 1.40
H -1.39 1.38 -0.27
H -2.82 -0.78 0.12
H 0.65 -0.52 -1.30
H -0.85 -3.31 -2.35

**CN(C)/C=C/C=C\[N+](=O)[O-]**

Bonds of each atom but hydrogen, with their lengths:
C1: N2 1.45, H11 1.09, H12 1.08, H13 1.09
N2: C1 1.45, C3 1.45, C4 1.35
C3: N2 1.45, H14 1.09, H15 1.09, H16 1.09
C4: N2 1.35, C5 1.37, H17 1.08
C5: C4 1.37, C6 1.43, H18 1.07
C6: C5 1.43, C7 1.35, H19 1.09
C7: C6 1.35, N8 1.43, H20 1.07
N8: C7 1.43, O9 1.23, O10 1.23
O9: N8 1.23
O10: N8 1.23

Double bonds: C4=C5, C6=C7, N8=O9

20
CN(C)/C=C/C=C\[N+](=O)[O-]
C 2.82 -1.01 -0.74
N 1.63 -0.72 0.04
C 1.14 -1.78 0.90
C 0.78 0.24 -0.38
C -0.52 0.39 0.01
C -1.25 1.52 -0.47
C -2.52 1.92 -0.24
N -3.45 1.24 0.61
O -4.56 1.76 0.72
O -3.11 0.21 1.19
H 3.63 -1.33 -0.08
H 3.13 -0.11 -1.26
H 2.64 -1.80 -1.47
H 0.46 -2.45 0.37
H 1.99 -2.35 1.27
H 0.62 -1.35 1.75
H 1.21 0.95 -1.07
H -1.00 -0.30 0.68
H -0.71 2.18 -1.15
H -2.95 2.80 -0.68